Calculated conformers (isolated molecules, atoms numbered as in the SMILES, hydrogens last, ±0.1 kcal/mol)

CC(C)(C)O[C@H]1COCS[C@H]2CNO[C@H]12

conformer	shape	ΔE (kcal/mol)
1	C1-C2-O5-C6 -179°; C2-O5-C6-C7 114°	0.00
2	C1-C2-O5-C6 64°; C2-O5-C6-C7 113°	1.34
3	C1-C2-O5-C6 -178°; C2-O5-C6-C7 109°	3.17
4	C1-C2-O5-C6 -178°; C2-O5-C6-C7 118°	3.52

CC(C)(C)O[C@H]1COCS[C@@H]2CNO[C@H]21

conformer	shape	ΔE (kcal/mol)
1	C1-C2-O5-C6 65°; C2-O5-C6-C7 111°	0.00
2	C1-C2-O5-C6 62°; C2-O5-C6-C7 115°	0.68
3	C1-C2-O5-C6 -61°; C2-O5-C6-C7 111°	0.69
4	C1-C2-O5-C6 -58°; C2-O5-C6-C7 106°	1.26
5	C1-C2-O5-C6 -148°; C2-O5-C6-C7 149°	1.81

CC(C)(C)O[C@H]1COCS[C@@H]2CNO[C@@H]21

conformer	shape	ΔE (kcal/mol)
1	C1-C2-O5-C6 65°; C2-O5-C6-C7 109°	0.00
2	C1-C2-O5-C6 -177°; C2-O5-C6-C7 110°	1.40
3	C1-C2-O5-C6 65°; C2-O5-C6-C7 107°	3.46

CC(=O)CNC[N+](=O)[O-]

conformer	shape	ΔE (kcal/mol)
1	C1-C2-C4-N5 -168°; C2-C4-N5-C6 -163°; C4-N5-C6-N7 65°; N5-C6-N7-O8 -164°	0.00
2	C1-C2-C4-N5 -162°; C2-C4-N5-C6 89°; C4-N5-C6-N7 -60°; N5-C6-N7-O8 -104°	1.25
3	C1-C2-C4-N5 -176°; C2-C4-N5-C6 -70°; C4-N5-C6-N7 -66°; N5-C6-N7-O8 -18°	1.45
4	C1-C2-C4-N5 -176°; C2-C4-N5-C6 68°; C4-N5-C6-N7 91°; N5-C6-N7-O8 -28°	3.21

C=CO[C@H](C#N)/C=C\C#CC

conformer	shape	ΔE (kcal/mol)
1	C1-C2-O3-C4 3°; C2-O3-C4-C5 -72°; O3-C4-C7-C8 -131°	0.00
2	C1-C2-O3-C4 0°; C2-O3-C4-C5 -161°; O3-C4-C7-C8 -133°	0.16
3	C1-C2-O3-C4 -173°; C2-O3-C4-C5 -167°; O3-C4-C7-C8 -113°	1.67
4	C1-C2-O3-C4 163°; C2-O3-C4-C5 -70°; O3-C4-C7-C8 -130°	1.90
5	C1-C2-O3-C4 156°; C2-O3-C4-C5 57°; O3-C4-C7-C8 -122°	2.24

C[C@H]1CC[C@H](C)[C@]23[C@H]1CCC[C@H](S)[C@H]2COC[C@@]3(Cl)NN

conformer	shape	ΔE (kcal/mol)
1	C11-C12-S13-H42 176°; C17-C18-N20-N21 -51°; C18-N20-N21-H49 -36°; C1 on C2 equatorial; C6 on C5 equatorial; C14 on C7 equatorial; C18 on C7 axial; C9 on C8 axial; C5 on C7 axial; C8 on C7 equatorial; C12 on C14 axial; Cl19 on C18 equatorial; N20 on C18 axial	0.00
2	C11-C12-S13-H42 177°; C17-C18-N20-N21 -49°; C18-N20-N21-H49 157°; C1 on C2 equatorial; C6 on C5 equatorial; C14 on C7 equatorial; C18 on C7 axial; C9 on C8 axial; C5 on C7 axial; C8 on C7 equatorial; C12 on C14 axial; Cl19 on C18 equatorial; N20 on C18 axial	1.21